Calculated positions (Å) and forces (eV/Å, ±0.009), one bond to hydrogen stretched or pressed. Atoms in the order of the SMILES, hydrogens last

| molecule | bond | relaxed length (Å) | length (Å) | force on H, away from its neighbour (eV/Å) | energy above the relaxed shape (eV) |
| --- | --- | --- | --- | --- | --- |
| O=C[C@@H](COc1ccccc1)N=O | C10–H21 | 1.081 | 1.190 | -2.814 | 0.171 |
| O=C(O)C/C(=N/O)B(O)O | O7–H14 | 0.972 | 1.070 | -3.136 | 0.174 |
| NC[C@@H]1O[C@H]1C(F)(F)F | C3–H14 | 1.084 | 1.409 | -4.614 | 1.017 |
| C[S@@](=O)[C@@H]1NC(=O)[C@H]1c1ccccc1 | C1–H17 | 1.087 | 1.412 | -4.630 | 1.017 |
| CC[C@@H](C[SiH3])C(=O)O | O8–H20 | 0.967 | 1.256 | -5.630 | 1.130 |
| C/C(O)=C/O | C1–H8 | 1.089 | 1.307 | -3.923 | 0.524 |
| CC(C)CC(=S)OC[S@@](C)=O | C1–H12 | 1.090 | 1.309 | -3.953 | 0.528 |
| COC(=O)C[C@@H](OC(C)=O)B(O)O | C5–H18 | 1.092 | 1.420 | -4.476 | 0.993 |

**O=C[C@@H](COc1ccccc1)N=O**

| atom | x (Å) | y (Å) | z (Å) | Fx (eV/Å) | Fy (eV/Å) | Fz (eV/Å) |
| --- | --- | --- | --- | --- | --- | --- |
| O1 | 2.277 | 0.204 | -3.394 | -0.002 | -0.013 | 0.004 |
| C2 | 2.024 | -0.943 | -3.137 | 0.011 | 0.001 | -0.013 |
| C3 | 1.268 | -1.371 | -1.890 | -0.008 | 0.022 | 0.020 |
| C4 | 0.698 | -0.210 | -1.125 | 0.020 | -0.023 | -0.021 |
| O5 | 0.207 | -0.742 | 0.088 | -0.015 | 0.016 | 0.025 |
| C6 | -0.413 | 0.128 | 0.939 | -0.030 | -0.031 | 0.045 |
| C7 | -0.943 | -0.438 | 2.099 | 0.029 | -0.021 | -0.024 |
| C8 | -1.586 | 0.366 | 3.024 | 0.003 | -0.013 | -0.015 |
| C9 | -1.711 | 1.737 | 2.804 | -0.027 | 0.145 | 0.001 |
| C10 | -1.182 | 2.290 | 1.648 | -0.226 | 2.531 | -0.407 |
| C11 | -0.530 | 1.494 | 0.707 | 0.008 | 0.135 | -0.065 |
| N12 | 0.158 | -2.270 | -2.353 | 0.010 | -0.013 | -0.008 |
| O13 | 0.555 | -3.367 | -2.658 | -0.008 | 0.008 | 0.001 |
| H14 | 2.322 | -1.773 | -3.798 | 0.001 | 0.007 | 0.003 |
| H15 | 1.941 | -1.976 | -1.278 | -0.003 | 0.000 | -0.005 |
| H16 | -0.108 | 0.252 | -1.702 | -0.009 | 0.005 | -0.003 |
| H17 | 1.471 | 0.539 | -0.948 | 0.005 | 0.001 | -0.003 |
| H18 | -0.839 | -1.503 | 2.250 | -0.002 | 0.011 | 0.001 |
| H19 | -1.997 | -0.079 | 3.920 | 0.008 | 0.015 | -0.015 |
| H20 | -2.216 | 2.362 | 3.526 | 0.006 | -0.011 | -0.001 |
| H21 | -1.280 | 3.459 | 1.447 | 0.232 | -2.764 | 0.473 |
| H22 | -0.127 | 1.948 | -0.185 | 0.000 | -0.009 | 0.006 |

**O=C(O)C/C(=N/O)B(O)O**

| atom | x (Å) | y (Å) | z (Å) | Fx (eV/Å) | Fy (eV/Å) | Fz (eV/Å) |
| --- | --- | --- | --- | --- | --- | --- |
| O1 | 2.307 | 0.118 | 0.019 | 0.016 | 0.015 | 0.021 |
| C2 | 1.690 | -0.413 | -0.879 | -0.028 | -0.029 | -0.011 |
| O3 | 2.168 | -0.475 | -2.123 | 0.019 | 0.011 | 0.005 |
| C4 | 0.348 | -1.075 | -0.728 | 0.022 | -0.004 | -0.014 |
| C5 | -0.720 | -0.137 | -0.196 | 0.011 | -0.003 | -0.003 |
| N6 | -1.648 | 0.076 | -1.069 | -0.118 | 0.131 | 0.143 |
| O7 | -2.710 | 0.866 | -0.715 | 0.258 | 0.629 | 2.935 |
| B8 | -0.640 | 0.435 | 1.279 | 0.110 | -0.083 | -0.114 |
| O9 | 0.494 | 0.480 | 1.999 | -0.073 | 0.022 | 0.022 |
| O10 | -1.806 | 0.894 | 1.834 | -0.029 | 0.012 | 0.038 |
| H11 | 3.026 | -0.031 | -2.116 | -0.009 | -0.005 | -0.007 |
| H12 | 0.492 | -1.904 | -0.031 | 0.002 | -0.008 | 0.001 |
| H13 | 0.022 | -1.470 | -1.685 | 0.003 | 0.005 | 0.014 |
| H14 | -2.637 | 1.105 | 0.325 | -0.189 | -0.720 | -3.047 |
| H15 | 1.288 | 0.290 | 1.470 | 0.030 | -0.009 | -0.023 |
| H16 | -1.670 | 1.262 | 2.710 | -0.024 | 0.035 | 0.038 |

**NC[C@@H]1O[C@H]1C(F)(F)F**

| atom | x (Å) | y (Å) | z (Å) | Fx (eV/Å) | Fy (eV/Å) | Fz (eV/Å) |
| --- | --- | --- | --- | --- | --- | --- |
| N1 | -0.162 | -1.005 | -1.901 | -0.055 | -0.014 | 0.044 |
| C2 | 1.015 | -0.444 | -1.255 | 0.333 | 0.016 | 0.044 |
| C3 | 0.711 | -0.083 | 0.171 | 2.832 | 1.235 | 2.390 |
| O4 | -0.096 | -1.023 | 0.895 | 0.319 | 0.140 | -0.146 |
| C5 | -0.643 | 0.253 | 0.595 | 0.110 | 0.166 | 0.076 |
| C6 | -0.871 | 1.141 | 1.782 | 0.077 | 0.080 | 0.036 |
| F7 | 0.150 | 1.128 | 2.636 | -0.071 | 0.009 | 0.032 |
| F8 | -1.965 | 0.778 | 2.454 | -0.025 | -0.023 | 0.007 |
| F9 | -1.050 | 2.405 | 1.376 | -0.002 | -0.033 | -0.007 |
| H10 | 0.026 | -1.193 | -2.875 | 0.011 | 0.029 | 0.022 |
| H11 | -0.401 | -1.886 | -1.464 | 0.004 | 0.003 | -0.010 |
| H12 | 1.308 | 0.466 | -1.780 | -0.006 | -0.007 | 0.028 |
| H13 | 1.884 | -1.112 | -1.252 | -0.033 | 0.021 | 0.005 |
| H14 | 1.787 | 0.428 | 0.924 | -3.496 | -1.635 | -2.530 |
| H15 | -1.445 | 0.265 | -0.132 | 0.003 | 0.014 | 0.007 |

**C[S@@](=O)[C@@H]1NC(=O)[C@H]1c1ccccc1**

| atom | x (Å) | y (Å) | z (Å) | Fx (eV/Å) | Fy (eV/Å) | Fz (eV/Å) |
| --- | --- | --- | --- | --- | --- | --- |
| C1 | 0.631 | -1.375 | -2.670 | 0.644 | -2.717 | -2.700 |
| S2 | 2.220 | -1.091 | -1.881 | 0.081 | -0.184 | -0.241 |
| O3 | 3.063 | -0.345 | -2.845 | -0.016 | 0.000 | 0.068 |
| C4 | 1.587 | 0.139 | -0.712 | -0.069 | 0.020 | 0.007 |
| N5 | 2.627 | 0.658 | 0.149 | -0.015 | -0.019 | 0.014 |
| C6 | 2.081 | 0.189 | 1.320 | -0.006 | -0.014 | -0.077 |
| O7 | 2.412 | 0.270 | 2.467 | 0.011 | 0.009 | 0.051 |
| C8 | 0.897 | -0.453 | 0.550 | -0.012 | 0.000 | 0.007 |
| C9 | -0.488 | 0.017 | 0.862 | -0.001 | -0.006 | -0.002 |
| C10 | -1.546 | -0.888 | 0.903 | 0.019 | 0.012 | -0.011 |
| C11 | -2.842 | -0.451 | 1.157 | 0.000 | 0.025 | 0.020 |
| C12 | -3.089 | 0.898 | 1.379 | 0.022 | 0.011 | -0.008 |
| C13 | -2.035 | 1.808 | 1.347 | 0.000 | -0.022 | -0.002 |
| C14 | -0.743 | 1.370 | 1.091 | -0.047 | -0.002 | 0.004 |
| H15 | 0.293 | -0.441 | -3.113 | 0.020 | -0.132 | -0.244 |
| H16 | -0.084 | -1.743 | -1.934 | 0.005 | -0.198 | -0.147 |
| H17 | 0.833 | -2.346 | -3.675 | -0.660 | 3.197 | 3.283 |
| H18 | 1.025 | 0.893 | -1.266 | -0.014 | 0.024 | -0.006 |
| H19 | 3.488 | 1.134 | -0.063 | 0.027 | 0.013 | -0.012 |
| H20 | 0.964 | -1.542 | 0.582 | 0.002 | 0.002 | -0.002 |
| H21 | -1.354 | -1.941 | 0.743 | 0.002 | -0.021 | -0.004 |
| H22 | -3.654 | -1.163 | 1.187 | -0.013 | -0.014 | 0.000 |
| H23 | -4.094 | 1.240 | 1.582 | -0.001 | 0.000 | -0.002 |
| H24 | -2.221 | 2.857 | 1.529 | 0.002 | 0.000 | 0.000 |
| H25 | 0.074 | 2.080 | 1.080 | 0.023 | 0.016 | -0.001 |

**CC[C@@H](C[SiH3])C(=O)O**

| atom | x (Å) | y (Å) | z (Å) | Fx (eV/Å) | Fy (eV/Å) | Fz (eV/Å) |
| --- | --- | --- | --- | --- | --- | --- |
| C1 | 0.922 | -1.995 | -1.468 | 0.036 | -0.020 | -0.008 |
| C2 | 0.596 | -1.518 | -0.060 | -0.003 | 0.011 | -0.016 |
| C3 | -0.158 | -0.187 | -0.033 | -0.103 | -0.038 | -0.012 |
| C4 | -0.492 | 0.240 | 1.402 | -0.015 | 0.018 | -0.013 |
| Si5 | -1.553 | 1.780 | 1.546 | 0.001 | 0.008 | -0.022 |
| C6 | 0.700 | 0.875 | -0.680 | 0.285 | 0.550 | -0.474 |
| O7 | 1.782 | 1.220 | -0.280 | 0.110 | -0.067 | 0.168 |
| O8 | 0.128 | 1.412 | -1.777 | 3.128 | 3.473 | -1.820 |
| H9 | 1.425 | -2.960 | -1.444 | -0.005 | 0.003 | 0.002 |
| H10 | 0.017 | -2.102 | -2.065 | -0.015 | 0.003 | -0.006 |
| H11 | 1.581 | -1.293 | -1.980 | -0.008 | 0.004 | 0.005 |
| H12 | 1.512 | -1.402 | 0.521 | 0.013 | 0.008 | 0.003 |
| H13 | -0.020 | -2.259 | 0.453 | -0.008 | 0.004 | -0.001 |
| H14 | -1.073 | -0.281 | -0.621 | -0.019 | -0.019 | 0.010 |
| H15 | -1.019 | -0.581 | 1.895 | 0.000 | -0.007 | -0.003 |
| H16 | 0.440 | 0.392 | 1.951 | 0.011 | 0.004 | -0.004 |
| H17 | -2.850 | 1.557 | 0.873 | 0.006 | -0.001 | 0.007 |
| H18 | -0.886 | 2.932 | 0.906 | 0.000 | -0.003 | 0.005 |
| H19 | -1.797 | 2.093 | 2.967 | -0.002 | -0.003 | 0.006 |
| H20 | 0.935 | 2.274 | -2.206 | -3.409 | -3.932 | 2.175 |

**C/C(O)=C/O**

| atom | x (Å) | y (Å) | z (Å) | Fx (eV/Å) | Fy (eV/Å) | Fz (eV/Å) |
| --- | --- | --- | --- | --- | --- | --- |
| C1 | 0.317 | 0.754 | 1.360 | 0.906 | 3.155 | -0.395 |
| C2 | 0.284 | 0.113 | 0.021 | 0.164 | 0.257 | 0.094 |
| O3 | 1.489 | 0.116 | -0.617 | -0.020 | -0.022 | -0.031 |
| C4 | -0.801 | -0.412 | -0.549 | -0.064 | -0.006 | -0.024 |
| O5 | -0.694 | -0.892 | -1.846 | 0.004 | -0.015 | 0.045 |
| H6 | 1.043 | 0.253 | 1.999 | 0.069 | 0.204 | -0.023 |
| H7 | -0.662 | 0.707 | 1.829 | 0.011 | 0.174 | -0.001 |
| H8 | 0.676 | 2.006 | 1.255 | -1.075 | -3.759 | 0.326 |
| H9 | 1.353 | -0.308 | -1.472 | 0.005 | 0.001 | 0.019 |
| H10 | -1.772 | -0.409 | -0.080 | -0.003 | 0.005 | -0.007 |
| H11 | -1.174 | -1.719 | -1.916 | -0.001 | 0.008 | -0.003 |

**CC(C)CC(=S)OC[S@@](C)=O**

| atom | x (Å) | y (Å) | z (Å) | Fx (eV/Å) | Fy (eV/Å) | Fz (eV/Å) |
| --- | --- | --- | --- | --- | --- | --- |
| C1 | 2.046 | 0.247 | -0.339 | -2.614 | 1.951 | -0.692 |
| C2 | 1.765 | -1.201 | -0.711 | -0.223 | 0.089 | -0.049 |
| C3 | 3.007 | -2.061 | -0.529 | 0.038 | 0.015 | 0.001 |
| C4 | 0.617 | -1.789 | 0.126 | -0.002 | -0.019 | -0.003 |
| C5 | -0.645 | -0.997 | -0.020 | -0.001 | 0.053 | 0.015 |
| S6 | -1.604 | -1.021 | -1.340 | 0.009 | -0.014 | 0.015 |
| O7 | -0.845 | -0.234 | 1.066 | -0.023 | -0.033 | -0.017 |
| C8 | -1.958 | 0.642 | 1.065 | 0.030 | 0.006 | 0.008 |
| S9 | -1.553 | 2.165 | 0.139 | -0.026 | -0.002 | -0.014 |
| C10 | -3.276 | 2.638 | -0.059 | -0.028 | -0.009 | 0.009 |
| O11 | -0.954 | 3.094 | 1.122 | 0.006 | 0.009 | 0.018 |
| H12 | 1.025 | 1.026 | -0.590 | 3.108 | -2.324 | 0.753 |
| H13 | 2.898 | 0.625 | -0.903 | -0.154 | 0.121 | -0.059 |
| H14 | 2.279 | 0.334 | 0.723 | -0.155 | 0.120 | 0.001 |
| H15 | 1.452 | -1.245 | -1.758 | 0.012 | 0.004 | 0.007 |
| H16 | 3.346 | -2.030 | 0.508 | 0.006 | -0.006 | 0.020 |
| H17 | 3.821 | -1.699 | -1.156 | 0.014 | 0.003 | -0.006 |
| H18 | 2.815 | -3.102 | -0.791 | -0.015 | 0.031 | 0.003 |
| H19 | 0.421 | -2.810 | -0.201 | 0.007 | 0.011 | 0.006 |
| H20 | 0.905 | -1.801 | 1.179 | -0.004 | -0.001 | 0.001 |
| H21 | -2.833 | 0.157 | 0.639 | -0.014 | -0.012 | -0.012 |
| H22 | -2.101 | 0.959 | 2.095 | -0.003 | 0.001 | 0.006 |
| H23 | -3.763 | 2.651 | 0.916 | 0.009 | -0.003 | -0.020 |
| H24 | -3.763 | 1.941 | -0.740 | 0.013 | 0.010 | 0.014 |
| H25 | -3.272 | 3.639 | -0.482 | 0.007 | 0.001 | -0.003 |

**COC(=O)C[C@@H](OC(C)=O)B(O)O**

| atom | x (Å) | y (Å) | z (Å) | Fx (eV/Å) | Fy (eV/Å) | Fz (eV/Å) |
| --- | --- | --- | --- | --- | --- | --- |
| C1 | 0.500 | 1.418 | 2.716 | 0.033 | 0.008 | -0.039 |
| O2 | -0.154 | 0.515 | 1.819 | 0.012 | 0.003 | -0.026 |
| C3 | -1.010 | 1.093 | 0.956 | -0.206 | -0.249 | 0.224 |
| O4 | -1.224 | 2.276 | 0.930 | -0.003 | 0.059 | -0.065 |
| C5 | -1.652 | 0.068 | 0.058 | -2.502 | -1.649 | 1.882 |
| C6 | -0.664 | -0.973 | -0.449 | -0.249 | -0.227 | 0.141 |
| O7 | 0.434 | -0.314 | -1.132 | -0.025 | 0.087 | 0.053 |
| C8 | 0.193 | 0.091 | -2.401 | -0.048 | -0.001 | -0.062 |
| C9 | 1.389 | 0.786 | -2.977 | -0.027 | -0.002 | 0.000 |
| O10 | -0.850 | -0.099 | -2.968 | 0.044 | 0.016 | 0.030 |
| B11 | -0.031 | -1.888 | 0.683 | -0.036 | -0.003 | 0.034 |
| O12 | -0.894 | -2.554 | 1.493 | 0.014 | -0.020 | 0.003 |
| O13 | 1.308 | -2.082 | 0.793 | 0.027 | 0.010 | -0.024 |
| H14 | 1.054 | 2.168 | 2.157 | -0.012 | -0.014 | 0.013 |
| H15 | 1.170 | 0.805 | 3.307 | 0.004 | -0.003 | 0.005 |
| H16 | -0.231 | 1.913 | 3.349 | -0.018 | 0.012 | 0.010 |
| H17 | -2.128 | 0.597 | -0.763 | -0.225 | -0.126 | 0.124 |
| H18 | -2.656 | -0.599 | 0.808 | 3.180 | 2.103 | -2.346 |
| H19 | -1.183 | -1.600 | -1.177 | 0.015 | 0.024 | 0.017 |
| H20 | 1.157 | 1.123 | -3.981 | 0.003 | 0.000 | -0.004 |
| H21 | 2.236 | 0.104 | -2.999 | 0.016 | -0.011 | 0.005 |
| H22 | 1.658 | 1.633 | -2.349 | 0.001 | 0.005 | 0.006 |
| H23 | -0.438 | -3.105 | 2.132 | 0.012 | -0.009 | -0.001 |
| H24 | 1.783 | -1.531 | 0.166 | -0.010 | -0.013 | 0.018 |